Distorted molecules, computed positions (Å) and forces (eV/Å, ±0.009). Atoms in the order of the SMILES, hydrogens last

# FCCCCCCl

Energy above the relaxed shape: 3.268 eV

F1: at (-0.372, -2.074, -2.137); force (-0.480, -0.350, -0.060)
C2: at (-0.604, -0.706, -2.331); force (0.757, -0.997, -3.708)
C3: at (-0.871, -0.111, -1.016); force (-1.856, 5.643, -4.129)
C4: at (0.145, -0.093, -0.094); force (7.981, -1.870, 4.412)
C5: at (-0.129, 0.470, 1.391); force (5.391, 7.678, -7.928)
C6: at (1.020, 0.579, 2.282); force (-0.768, -4.609, 0.401)
Cl7: at (2.411, 1.331, 1.763); force (1.996, 1.904, -1.114)
H8: at (0.355, -0.429, -2.912); force (-1.332, 0.467, 1.425)
H9: at (-1.435, -0.584, -3.162); force (1.216, -0.270, 2.080)
H10: at (-1.747, -0.421, -0.610); force (-2.835, -1.205, 0.870)
H11: at (-1.056, 1.077, -1.275); force (-0.039, -2.498, 0.428)
H12: at (0.587, -1.101, 0.101); force (-1.010, -0.232, 0.000)
H13: at (1.169, 0.229, -0.563); force (-1.904, 0.703, 0.872)
H14: at (-0.990, 0.167, 1.587); force (-6.977, -3.197, 3.126)
H15: at (-0.388, 1.629, 1.016); force (0.373, -2.216, 1.284)
H16: at (0.789, 0.805, 3.262); force (-0.692, 1.263, 1.863)
H17: at (1.330, -0.466, 2.396); force (0.180, -0.213, 0.180)

# Cc1ccc(/C=N/Cc2ccco2)cc1

Energy above the relaxed shape: 0.346 eV

C1: at (-5.080, 0.401, 1.082); force (0.667, -2.384, 0.953)
C2: at (-3.641, -0.013, 0.791); force (-0.149, 0.865, 1.204)
C3: at (-3.343, -1.046, -0.066); force (0.548, 0.015, 0.089)
C4: at (-2.013, -1.394, -0.280); force (-0.233, -0.481, -1.200)
C5: at (-0.983, -0.697, 0.294); force (-0.010, 0.141, 0.891)
C6: at (0.376, -1.091, 0.024); force (2.545, 0.030, 0.069)
N7: at (1.397, -0.499, 0.569); force (-0.827, -0.500, -0.532)
C8: at (2.735, -0.950, 0.176); force (-0.079, -1.035, -0.155)
C9: at (3.459, 0.093, -0.595); force (-0.579, -0.221, -0.007)
C10: at (4.525, 0.882, -0.306); force (-0.824, 0.477, -1.976)
C11: at (4.710, 1.734, -1.478); force (-1.283, -1.454, 0.247)
C12: at (3.731, 1.351, -2.352); force (-0.161, 0.398, -0.433)
O13: at (2.924, 0.348, -1.846); force (1.573, 0.946, 0.547)
C14: at (-1.275, 0.313, 1.222); force (0.472, 0.756, -0.025)
C15: at (-2.576, 0.683, 1.452); force (-1.248, -0.625, -0.158)
H16: at (-5.293, 1.235, 0.501); force (-0.741, 1.577, -0.906)
H17: at (-5.240, 0.604, 2.150); force (0.198, 0.156, -0.383)
H18: at (-5.758, -0.439, 0.832); force (0.271, 0.580, -0.064)
H19: at (-4.103, -1.591, -0.581); force (-0.493, -0.187, -0.118)
H20: at (-1.767, -2.175, -1.006); force (-0.143, 0.137, 0.324)
H21: at (0.554, -1.937, -0.681); force (-0.283, 0.452, 0.314)
H22: at (3.341, -1.186, 1.065); force (-0.388, 0.203, -0.170)
H23: at (2.695, -1.895, -0.436); force (-0.052, 0.687, 0.372)
H24: at (5.073, 0.905, 0.585); force (0.559, -0.093, 0.975)
H25: at (5.441, 2.482, -1.641); force (0.416, 0.435, -0.088)
H26: at (3.464, 1.737, -3.344); force (0.129, -0.398, 0.665)
H27: at (-0.455, 0.851, 1.696); force (-0.176, -0.280, -0.092)
H28: at (-2.851, 1.447, 2.185); force (0.289, -0.197, -0.348)

# CS(=O)(=O)[C@@H](N)C(=O)O

Energy above the relaxed shape: 3.438 eV

C1: at (1.499, 0.387, 1.553); force (4.352, -1.697, 1.317)
S2: at (-0.013, -0.240, 1.265); force (-6.682, 5.407, -4.914)
O3: at (-0.250, -1.521, 1.764); force (0.302, -2.431, 1.936)
O4: at (-1.109, 0.845, 1.398); force (3.342, -2.803, 0.901)
C5: at (-0.234, -0.488, -0.616); force (-1.048, 5.975, 1.232)
N6: at (-1.572, -0.721, -0.924); force (0.094, -7.759, 0.027)
C7: at (0.186, 0.770, -1.497); force (-5.301, -7.600, 4.042)
O8: at (1.144, 1.274, -1.302); force (11.455, 6.065, 2.439)
O9: at (-0.580, 1.046, -2.392); force (-7.239, -0.077, -5.793)
H10: at (1.665, 0.412, 2.630); force (-0.226, -0.303, 0.203)
H11: at (1.781, 1.335, 1.231); force (-0.649, 1.728, -1.078)
H12: at (2.344, -0.278, 1.129); force (-1.636, 0.544, 0.602)
H13: at (0.457, -1.151, -0.758); force (3.374, -4.583, -1.603)
H14: at (-2.080, -0.263, -0.258); force (-2.093, 1.998, 2.127)
H15: at (-1.715, -1.858, -0.546); force (-0.074, 3.952, -1.719)
H16: at (-1.390, 0.370, -2.383); force (2.028, 1.587, 0.280)

# COC[C@@H](Cc1ccc(N)cc1)OC(C)=O

Energy above the relaxed shape: 1.228 eV

C1: at (-0.568, 2.785, 2.021); force (0.877, -0.285, -2.136)
O2: at (0.255, 2.042, 0.748); force (-3.982, 5.134, 4.169)
C3: at (0.636, 0.916, 1.348); force (1.593, -2.634, -0.779)
C4: at (1.318, 0.255, 0.175); force (0.647, -1.508, 0.284)
C5: at (0.457, 0.210, -1.082); force (0.002, -0.010, -0.061)
C6: at (-0.794, -0.593, -0.864); force (0.035, 0.001, 0.006)
C7: at (-2.010, 0.020, -0.569); force (-0.024, -0.006, 0.001)
C8: at (-3.156, -0.728, -0.328); force (0.013, 0.015, 0.013)
C9: at (-3.112, -2.122, -0.367); force (0.011, 0.001, -0.010)
N10: at (-4.275, -2.877, -0.188); force (-0.011, -0.033, -0.012)
C11: at (-1.898, -2.744, -0.662); force (-0.027, -0.022, 0.012)
C12: at (-0.761, -1.987, -0.905); force (0.034, 0.004, -0.011)
O13: at (2.522, 1.003, -0.088); force (0.025, -0.019, 0.007)
C14: at (3.514, 0.325, -0.691); force (-0.058, 0.002, 0.046)
C15: at (4.707, 1.207, -0.908); force (0.004, -0.002, 0.013)
O16: at (3.443, -0.839, -0.997); force (0.051, -0.025, -0.040)
H17: at (0.096, 2.965, 2.871); force (0.323, -0.284, -0.508)
H18: at (-0.946, 3.735, 1.655); force (0.176, -0.138, -0.278)
H19: at (-1.408, 2.168, 2.359); force (0.359, -0.276, -0.530)
H20: at (1.355, 1.036, 2.166); force (0.008, 0.136, 0.046)
H21: at (-0.174, 0.262, 1.693); force (-0.155, 0.107, 0.000)
H22: at (1.602, -0.758, 0.463); force (0.116, -0.099, -0.191)
H23: at (0.212, 1.233, -1.364); force (0.012, -0.085, -0.059)
H24: at (1.055, -0.234, -1.878); force (0.000, -0.021, 0.026)
H25: at (-2.058, 1.101, -0.525); force (0.005, -0.008, -0.010)
H26: at (-4.093, -0.229, -0.114); force (0.001, -0.006, -0.003)
H27: at (-4.979, -2.422, 0.370); force (-0.005, 0.004, 0.010)
H28: at (-4.109, -3.816, 0.133); force (-0.002, 0.012, 0.002)
H29: at (-1.849, -3.826, -0.708); force (-0.004, 0.019, -0.004)
H30: at (0.172, -2.489, -1.136); force (-0.021, 0.015, 0.009)
H31: at (5.443, 0.679, -1.505); force (-0.006, 0.004, 0.004)
H32: at (4.404, 2.128, -1.398); force (0.004, 0.007, -0.009)
H33: at (5.136, 1.471, 0.057); force (-0.002, 0.001, -0.010)

# FC(F)c1cccnc1-c1ccc(Cl)cc1

Energy above the relaxed shape: 1.803 eV

F1: at (2.517, 1.070, -1.221); force (1.400, -0.140, -0.688)
C2: at (1.268, 1.503, -1.338); force (-2.654, -2.805, 4.440)
F3: at (1.176, 2.665, -1.802); force (0.864, 4.958, -2.485)
C4: at (0.666, 1.588, 0.115); force (-0.595, -3.753, -1.689)
C5: at (0.834, 2.703, 0.894); force (0.928, 0.826, -0.397)
C6: at (0.315, 2.737, 2.128); force (-0.617, 2.790, 3.525)
C7: at (-0.491, 1.653, 2.576); force (1.235, 4.185, 1.566)
N8: at (-0.697, 0.627, 1.926); force (0.316, -4.963, -5.425)
C9: at (-0.056, 0.479, 0.607); force (-0.564, 2.893, 3.573)
C10: at (-0.280, -0.789, -0.004); force (-1.574, -1.167, -1.332)
C11: at (-1.642, -1.337, -0.003); force (2.062, 0.203, -0.089)
C12: at (-1.932, -2.511, -0.672); force (4.160, 0.248, -0.369)
C13: at (-0.844, -3.208, -1.319); force (-1.440, 1.749, 1.020)
Cl14: at (-1.118, -4.725, -2.074); force (0.038, -0.012, -0.029)
C15: at (0.409, -2.618, -1.314); force (1.190, -2.611, -1.806)
C16: at (0.746, -1.444, -0.718); force (-2.072, 1.008, 1.493)
H17: at (0.650, 0.883, -1.958); force (0.180, -1.034, -0.324)
H18: at (1.436, 3.500, 0.508); force (0.088, 0.446, -0.092)
H19: at (0.432, 3.706, 2.858); force (-0.201, -2.603, -2.013)
H20: at (-0.995, 1.703, 3.506); force (-0.275, 0.317, 0.996)
H21: at (-2.420, -0.875, 0.582); force (0.113, 0.322, 0.016)
H22: at (-2.834, -2.947, -0.537); force (-2.711, -1.267, -0.034)
H23: at (1.200, -3.187, -1.830); force (-0.401, 0.314, 0.279)
H24: at (1.740, -1.068, -0.693); force (0.531, 0.099, -0.138)

# COC(Cc1ccc(N)cc1)(OC)[S@@](C)=O

Energy above the relaxed shape: 0.614 eV

C1: at (-1.930, -1.152, 1.836); force (0.397, -1.919, 2.927)
O2: at (-1.064, -1.367, 0.775); force (-0.551, 0.968, -1.667)
C3: at (-1.321, -0.440, -0.293); force (1.515, -1.693, 0.049)
C4: at (-0.740, 0.932, -0.031); force (-0.710, 0.451, -1.117)
C5: at (0.704, 0.948, 0.326); force (-0.394, 0.018, 0.814)
C6: at (1.111, 0.735, 1.624); force (1.396, -0.398, 0.815)
C7: at (2.500, 0.729, 1.953); force (-1.369, -0.394, 2.372)
C8: at (3.488, 0.990, 1.048); force (-2.753, 0.216, -2.200)
N9: at (4.787, 0.999, 1.350); force (2.017, -0.095, 0.220)
C10: at (3.017, 1.215, -0.280); force (1.982, 0.354, -0.031)
C11: at (1.696, 1.204, -0.603); force (-1.096, 0.293, -2.483)
O12: at (-2.659, -0.485, -0.601); force (0.091, 0.471, -0.391)
C13: at (-3.127, 0.526, -1.520); force (-1.813, -0.808, 1.143)
S14: at (-0.227, -1.240, -1.657); force (-0.644, -0.146, 0.623)
C15: at (-1.324, -2.640, -1.943); force (-0.204, 0.521, -1.162)
O16: at (-0.354, -0.349, -2.836); force (0.018, 0.249, -0.384)
H17: at (-2.979, -1.379, 1.670); force (-0.005, 0.195, -0.489)
H18: at (-1.590, -1.904, 2.636); force (-0.449, 1.047, -1.034)
H19: at (-1.809, -0.180, 2.297); force (-0.116, 0.431, -0.088)
H20: at (-1.378, 1.372, 0.724); force (0.004, 0.316, 0.383)
H21: at (-0.913, 1.514, -0.961); force (0.240, -0.219, 0.506)
H22: at (0.397, 0.517, 2.420); force (0.194, 0.116, -0.265)
H23: at (2.798, 0.528, 3.021); force (-0.429, 0.225, -1.151)
H24: at (5.371, 1.474, 0.692); force (0.237, 0.083, -0.088)
H25: at (5.014, 1.211, 2.297); force (0.147, 0.039, 0.360)
H26: at (3.758, 1.459, -1.062); force (-0.427, -0.215, 0.422)
H27: at (1.350, 1.381, -1.677); force (0.758, -0.228, 1.531)
H28: at (-2.574, 0.607, -2.406); force (1.034, -0.207, -1.136)
H29: at (-3.177, 1.482, -1.036); force (-0.019, 0.494, 0.323)
H30: at (-4.156, 0.204, -1.757); force (0.511, 0.214, 0.063)
H31: at (-2.309, -2.300, -2.290); force (0.370, 0.098, 0.130)
H32: at (-0.854, -3.226, -2.733); force (0.021, 0.015, 0.084)
H33: at (-1.437, -3.219, -1.063); force (0.049, -0.493, 0.922)